# Enthalpies of isomers (calculated, isolated molecules, 298.15 K)

## C9H10N2O2 (±0.01 eV)

{"isomer": "Nc1cccc(/C=C/C[N+](=O)[O-])c1", "delta_h_relative_to_the_lowest_isomer_listed_ev": 0.000}
{"isomer": "Nc1cccc(/C=C\\C[N+](=O)[O-])c1", "delta_h_relative_to_the_lowest_isomer_listed_ev": 0.041}

## C12H19NO5S2 (±0.04 eV)

{"isomer": "CNC(=O)[C@H](O)C[C@H]1CS[C@@H](C(=O)O[C@H](C=O)SC)C1", "delta_h_relative_to_the_lowest_isomer_listed_ev": 0.000}
{"isomer": "CC(=O)[C@H]1C[C@H](S)C[C@H]2CC[C@@H](S(C)(=O)=O)[C@]21[N+](=O)[O-]", "delta_h_relative_to_the_lowest_isomer_listed_ev": 2.749}
{"isomer": "O=[N+]([O-])[C@](O)([C@@H]1C[C@H]2CSCO[C@H]2O1)[C@@H]1CCCCS1", "delta_h_relative_to_the_lowest_isomer_listed_ev": 3.114}

## C15H21N (±0.011 eV)

{"isomer": "C[C@H](c1ccccn1)[C@H]1CC[C@@H]2CC[C@@H]2C1", "delta_h_relative_to_the_lowest_isomer_listed_ev": 0.000}
{"isomer": "C[C@H](c1ccccn1)[C@H]1CC[C@H]2CC[C@H]2C1", "delta_h_relative_to_the_lowest_isomer_listed_ev": 0.009}
{"isomer": "C[C@H](c1ccccn1)[C@H]1CC[C@@H]2CC[C@H]2C1", "delta_h_relative_to_the_lowest_isomer_listed_ev": 0.219}
{"isomer": "C[C@H](c1ccccn1)[C@H]1CC[C@H]2CC[C@@H]2C1", "delta_h_relative_to_the_lowest_isomer_listed_ev": 0.382}

## C11H20O (±0.01 eV)

{"isomer": "CC(C)(C)/C=C/OCC1CCC1", "delta_h_relative_to_the_lowest_isomer_listed_ev": 0.000}
{"isomer": "CC(C)(C)/C=C\\OCC1CCC1", "delta_h_relative_to_the_lowest_isomer_listed_ev": 0.064}